A relaxed molecule: computed positions (bohr); atoms in the order of the SMILES, hydrogens last

## C[C@H]1CC[C@H]1C#N

Triple bond: C6#N7

atom x y z
C1 3.312 -1.066 -0.536
C2 0.469 -1.267 -0.482
C3 -0.934 -1.068 2.069
C4 -3.070 0.375 0.709
C5 -1.179 0.980 -1.457
C6 0.051 3.419 -1.105
N7 1.050 5.337 -0.776
H8 3.943 0.642 0.425
H9 4.024 -1.008 -2.470
H10 4.162 -2.688 0.407
H11 -0.164 -2.953 -1.484
H12 0.090 0.169 3.357
H13 -1.415 -2.814 3.037
H14 -3.925 1.975 1.667
H15 -4.536 -0.892 0.025
H16 -1.879 0.857 -3.385